# Geometry and vibrations (computed, isolated molecules, Å, at the energy minimum)

## C[S@](=O)[C@@H]1CC[C@H](Oc2ccccc2)CC1, C13H18O2S

Frequencies (harmonic, cm-1): 22, 41, 59, 65, 132, 156, 159, 195, 213, 248, 285, 296, 346, 355, 367, 386, 420, 452, 466, 478, 516, 594, 622, 670, 699, 703, 764, 779, 790, 832, 835, 849, 887, 900, 928, 947, 951, 961, 978, 996, 1002, 1017, 1028, 1047, 1063, 1089, 1098, 1105, 1111, 1138, 1171, 1185, 1197, 1213, 1215, 1273, 1282, 1311, 1322, 1328, 1334, 1358, 1366, 1374, 1381, 1395, 1401, 1411, 1457, 1474, 1478, 1489, 1491, 1493, 1506, 1532, 1636, 1652, 3016, 3030, 3035, 3042, 3043, 3048, 3049, 3094, 3098, 3100, 3112, 3150, 3159, 3183, 3190, 3203, 3211, 3220
Zero-point energy: 758.1 kJ/mol
Entropy at 298.15 K (vibrations below 60 cm^-1 counted as 60): 517.2 J/(mol K)
Rotational constants (GHz): 1.165, 0.210, 0.203

34
C[S@](=O)[C@@H]1CC[C@H](Oc2ccccc2)CC1 C13H18O2S
C 1.06 1.28 -1.20
S -2.29 2.85 0.68
O 0.34 -0.93 -0.87
C 0.59 -4.97 0.07
H -1.94 4.30 -1.20
H 0.63 -6.02 0.30
H 1.25 1.02 -2.24
C -0.61 2.20 0.42
H -0.67 1.20 2.32
H 2.41 -4.50 1.10
C -0.33 1.90 -1.05
C 1.24 0.04 -0.34
H 1.82 2.01 -0.90
C -2.06 4.43 -0.13
C 0.48 -2.24 -0.50
H 2.33 -2.11 0.61
C -0.47 -4.45 -0.67
H -0.38 2.80 -1.66
H -1.20 4.94 0.31
H 0.07 2.98 0.79
O -2.39 3.14 2.13
C -0.53 -3.09 -0.96
H -1.22 0.22 0.96
H 1.00 -0.56 1.72
C 0.92 0.34 1.12
H 2.26 -0.32 -0.44
C 1.58 -4.11 0.52
H 1.68 1.04 1.50
C 1.54 -2.75 0.24
H -1.08 1.20 -1.42
H -1.34 -2.67 -1.53
C -0.47 0.95 1.28
H -1.25 -5.10 -1.03
H -2.97 5.00 0.07

## C#Cc1ccnc(C(C)C)c1, C10H11N

Frequencies (harmonic, cm-1): 33, 118, 120, 143, 218, 228, 268, 296, 304, 355, 441, 469, 489, 531, 615, 639, 658, 660, 746, 772, 855, 858, 906, 935, 946, 978, 990, 1007, 1079, 1135, 1139, 1165, 1204, 1244, 1281, 1320, 1348, 1362, 1397, 1415, 1443, 1492, 1499, 1507, 1510, 1523, 1592, 1643, 2169, 3036, 3037, 3042, 3112, 3114, 3123, 3127, 3173, 3199, 3215, 3462
Zero-point energy: 476.6 kJ/mol
Entropy at 298.15 K (vibrations below 60 cm^-1 counted as 60): 420.2 J/(mol K)
Rotational constants (GHz): 2.332, 0.656, 0.574

22
C#Cc1ccnc(C(C)C)c1 C10H11N
H 1.40 0.20 -1.35
C 0.76 1.31 2.25
C 1.44 -2.60 -3.52
H 1.13 1.89 0.22
H -1.72 2.07 1.30
H -2.27 -2.17 0.79
N -1.09 -0.49 0.80
C 0.21 -1.58 -1.43
C 0.59 -0.35 -0.90
H 1.05 2.27 2.69
C -0.87 2.47 0.74
H -0.59 3.43 1.16
C 0.30 1.49 0.81
H 1.95 -3.01 -4.36
C -0.85 -2.26 -0.81
H 1.62 0.64 2.31
C 0.88 -2.13 -2.56
H -0.04 0.89 2.85
C -0.08 0.16 0.21
H -1.19 2.63 -0.29
H -1.18 -3.21 -1.18
C -1.45 -1.67 0.29

## CC(=O)NCC(=O)O[C@H](C)CS, C7H13NO3S

Frequencies (harmonic, cm-1): 20, 34, 47, 61, 79, 89, 130, 172, 182, 194, 229, 249, 271, 312, 371, 427, 452, 465, 505, 596, 626, 639, 719, 731, 793, 870, 928, 966, 978, 998, 1018, 1024, 1062, 1094, 1120, 1165, 1184, 1242, 1246, 1257, 1278, 1290, 1377, 1381, 1403, 1416, 1427, 1465, 1481, 1491, 1497, 1501, 1509, 1554, 1741, 1793, 2716, 3047, 3054, 3059, 3068, 3086, 3098, 3123, 3132, 3143, 3144, 3151, 3637
Zero-point energy: 530.0 kJ/mol
Entropy at 298.15 K (vibrations below 60 cm^-1 counted as 60): 515.3 J/(mol K)
Rotational constants (GHz): 1.597, 0.308, 0.280

25
CC(=O)NCC(=O)O[C@H](C)CS C7H13NO3S
S -1.25 0.97 3.80
H 0.82 -1.55 0.67
C -0.56 3.15 0.32
C 1.23 -2.82 -1.74
C -0.74 2.30 2.69
H 1.58 -3.67 -3.66
H -1.25 3.97 0.52
H 0.57 -4.64 -2.60
C 0.77 -0.97 -0.25
C -0.27 0.11 -0.09
H 1.75 -0.51 -0.38
O -1.22 0.25 -0.82
H -0.12 -3.21 -3.40
H -1.38 3.15 2.93
H -0.66 2.87 -0.72
C -0.90 1.97 1.22
H 0.46 3.48 0.51
O 2.26 -3.07 -1.14
C 0.77 -3.62 -2.93
H -0.31 0.10 3.43
H -0.41 -1.57 -1.87
H 0.29 2.59 2.89
N 0.43 -1.79 -1.37
H -1.91 1.61 1.02
O 0.02 0.89 0.95

## N[SiH2]CC=O, C2H7NOSi

Frequencies (harmonic, cm-1): 63, 82, 150, 219, 262, 439, 482, 551, 634, 724, 792, 868, 925, 930, 946, 968, 1031, 1155, 1182, 1422, 1444, 1598, 1759, 2254, 2267, 2919, 3048, 3122, 3579, 3671
Zero-point energy: 236.2 kJ/mol
Entropy at 298.15 K (vibrations below 60 cm^-1 counted as 60): 352.8 J/(mol K)
Rotational constants (GHz): 6.772, 2.520, 2.020

12
N[SiH2]CC=O C2H7NOSi
H 1.08 0.06 1.78
H 2.13 0.59 -0.90
N -0.22 0.29 -1.92
H -0.79 -1.46 1.83
C 0.28 0.31 1.08
O -2.08 -0.08 1.17
C -0.96 -0.46 1.40
H -1.13 -0.16 -1.96
H 1.07 -1.59 -0.70
Si 0.86 -0.13 -0.67
H 0.07 1.38 1.10
H -0.30 1.25 -2.20

## NCn1ncnn1, C2H5N5

Frequencies (harmonic, cm-1): 54, 142, 295, 419, 432, 684, 719, 732, 858, 898, 905, 1022, 1048, 1144, 1160, 1168, 1223, 1315, 1345, 1370, 1411, 1415, 1491, 1494, 1676, 3110, 3174, 3296, 3527, 3619
Zero-point energy: 246.1 kJ/mol
Entropy at 298.15 K (vibrations below 60 cm^-1 counted as 60): 329.6 J/(mol K)
Rotational constants (GHz): 7.473, 2.098, 1.829

12
NCn1ncnn1 C2H5N5
N -0.62 -0.95 2.08
N 0.04 -0.42 0.15
N -0.92 -1.03 0.80
H 0.25 1.80 -1.36
H 1.01 -0.43 -1.66
H -1.32 1.32 -1.40
H -0.68 -0.96 -1.68
C 0.55 -0.27 2.13
C 0.01 -0.21 -1.30
H 1.07 -0.04 3.04
N -0.38 1.10 -1.71
N 0.99 0.08 0.93

## CC(C)Oc1cccnc1, C8H11NO

Frequencies (harmonic, cm-1): 53, 97, 159, 207, 230, 256, 308, 369, 420, 442, 478, 526, 605, 633, 721, 804, 817, 879, 910, 942, 946, 957, 990, 993, 1032, 1064, 1127, 1158, 1176, 1211, 1220, 1262, 1301, 1366, 1375, 1392, 1416, 1424, 1460, 1489, 1496, 1502, 1518, 1522, 1620, 1637, 3037, 3045, 3049, 3122, 3131, 3133, 3138, 3179, 3196, 3199, 3212
Zero-point energy: 466.3 kJ/mol
Entropy at 298.15 K (vibrations below 60 cm^-1 counted as 60): 396.8 J/(mol K)
Rotational constants (GHz): 3.375, 0.788, 0.695

21
CC(C)Oc1cccnc1 C8H11NO
H 2.67 -1.30 1.34
C 0.05 -2.15 -0.76
H 2.76 -1.81 -0.35
H -0.83 4.07 -0.71
C -1.39 0.51 0.50
C -0.13 0.84 -0.00
H 2.14 -2.93 0.88
N -2.39 1.39 0.57
H 1.06 2.41 -0.84
H -3.01 3.32 0.21
C 0.77 -1.36 0.32
C -0.96 3.05 -0.38
H 0.65 -2.15 -1.67
C 2.17 -1.88 0.57
H 0.21 -1.39 1.26
O 0.94 0.00 -0.08
C -2.18 2.63 0.14
H -1.61 -0.48 0.85
H -0.92 -1.72 -0.98
C 0.09 2.14 -0.45
H -0.09 -3.18 -0.43